Tautomeric equilibria (calculated, isolated molecules, 298.15 K, machine-learned potential, ±0.7 kcal/mol)

tautomer A: tautomer B, ΔH (A to B) (kcal/mol), ΔG (A to B) (kcal/mol)
NC(=O)N1CC(c2ccccc2)C=C1O: NC(=O)N1CC(c2ccccc2)CC1=O, -23.3, -23.3
N=C(O)N1CC(c2ccccc2)C=C1O: NC(=O)N1CC(c2ccccc2)CC1=O, -39.7, -39.8
N=C(O)N1CC(c2ccccc2)CC1=O: NC(=O)N1CC(c2ccccc2)CC1=O, -14.8, -15.5
NC(C=[N+]([O-])O)CCc1ccccc1: NC(CCc1ccccc1)C[N+](=O)[O-], -11.8, -12.0